Geometry and vibrations (computed, isolated molecules, Å, at the energy minimum)

C1CN[C@@H]2COCNC[C@@H]2C1, C8H16N2O:

Vibrational wavenumbers, cm⁻¹: 81, 146, 164, 252, 285, 318, 340, 376, 400, 458, 464, 529, 579, 600, 642, 758, 790, 809, 869, 883, 913, 930, 961, 972, 996, 1016, 1039, 1060, 1100, 1111, 1138, 1149, 1167, 1181, 1200, 1210, 1252, 1271, 1296, 1313, 1324, 1340, 1356, 1364, 1371, 1382, 1388, 1401, 1406, 1424, 1431, 1485, 1492, 1495, 1496, 1501, 1511, 1513, 1523, 2928, 2938, 2998, 3016, 3021, 3036, 3040, 3042, 3068, 3080, 3084, 3085, 3091, 3125, 3512, 3528
Zero-point energy: 651 kJ/mol
Entropy at 298.15 K (vibrations below 60 cm^-1 counted as 60): 392.7 J/(mol K)
Rotational constants (GHz): 2.060, 0.878, 0.708

27
C8H16N2O
H -1.0170 1.2345 -1.2165
C -1.6158 0.0462 1.1649
H -2.3768 0.7807 0.8843
H 0.9197 1.3421 -2.4797
C -1.9863 -1.2366 -0.9277
H -0.5728 -0.8936 -2.3563
C -0.2726 0.4901 -0.8913
O 1.9314 1.6452 -0.7638
C 2.7536 0.9110 0.1446
N -0.6454 -0.8488 -1.3474
C -2.0166 -1.3067 0.5886
H -1.5954 0.0130 2.2560
C -0.2586 0.5234 0.6396
H -0.1334 1.5675 0.9374
H 1.9715 1.3394 1.9437
H 1.5868 -0.1253 -1.7520
H -3.0137 -1.5848 0.9324
N 2.1467 0.5202 1.3766
H -1.3228 -2.0826 0.9186
H 0.6451 -0.6094 2.2388
C 1.0818 0.8229 -1.5346
C 0.9193 -0.2564 1.2428
H 1.1360 -1.1405 0.6396
H 3.1091 0.0120 -0.3680
H -2.2182 -2.2062 -1.3675
H -2.7504 -0.5202 -1.2681
H 3.5949 1.5630 0.3652

C1CN[C@@H]2N[C@@H]3CC[C@H]3[C@@H]2SC1, C9H16N2S:

Vibrational wavenumbers, cm⁻¹: 54, 111, 189, 197, 250, 268, 307, 328, 363, 381, 411, 481, 507, 538, 645, 661, 687, 719, 763, 794, 830, 842, 866, 877, 926, 931, 950, 962, 1002, 1025, 1055, 1060, 1078, 1109, 1128, 1150, 1182, 1190, 1196, 1212, 1220, 1225, 1241, 1246, 1258, 1271, 1307, 1321, 1325, 1334, 1372, 1396, 1407, 1414, 1428, 1444, 1465, 1471, 1477, 1489, 1494, 1507, 2929, 2936, 2963, 3022, 3031, 3037, 3047, 3076, 3079, 3080, 3088, 3098, 3140, 3151, 3538, 3570
Zero-point energy: 653 kJ/mol
Entropy at 298.15 K (vibrations below 60 cm^-1 counted as 60): 417.1 J/(mol K)
Rotational constants (GHz): 1.620, 0.610, 0.480

28
C9H16N2S
H -0.3733 -0.5466 -1.7279
H 0.3182 0.5377 -3.6594
S -0.2460 -2.0168 0.7587
H 2.5198 -1.2609 -2.4417
C 0.6781 -0.6290 0.0902
H -0.7826 -2.3722 3.0033
H 0.2208 -0.9418 2.8559
C -1.7587 0.8072 1.9635
H -1.7031 1.6512 0.0914
H -2.1980 -0.5210 3.5706
N 0.3914 1.6456 -0.8524
H 2.0729 0.8606 -3.7817
H 0.6030 1.2375 1.2382
N -1.3422 0.8394 0.5696
C 1.2855 0.4215 -3.1748
C -1.9053 -0.6011 2.5192
H 1.6988 -0.6572 0.4776
C 1.2321 0.7896 -1.6699
C -0.6457 -1.4543 2.4321
H 2.2776 0.8076 -1.3331
H -2.7233 1.3089 2.0380
H -1.0530 1.3673 2.5980
H 1.0490 -1.8548 -3.2552
C 0.0888 0.8222 0.3585
C 1.4742 -1.0516 -2.6615
C 0.6766 -0.5767 -1.4204
H -2.7083 -1.1134 1.9884
H 0.8530 2.5011 -0.5748

C1CN[C@@H]2N[C@@H]3CC[C@H]3[C@H]2SC1, C9H16N2S:

Vibrational wavenumbers, cm⁻¹: 88, 108, 140, 187, 261, 278, 305, 338, 372, 379, 441, 464, 480, 547, 641, 663, 700, 745, 811, 817, 825, 858, 872, 905, 912, 932, 945, 997, 1017, 1039, 1059, 1070, 1086, 1109, 1144, 1165, 1181, 1189, 1198, 1211, 1216, 1221, 1244, 1250, 1256, 1303, 1310, 1317, 1322, 1338, 1354, 1375, 1401, 1413, 1435, 1466, 1482, 1487, 1488, 1492, 1509, 1509, 2947, 2965, 3007, 3029, 3038, 3047, 3072, 3081, 3081, 3088, 3097, 3102, 3139, 3151, 3450, 3508
Zero-point energy: 655 kJ/mol
Entropy at 298.15 K (vibrations below 60 cm^-1 counted as 60): 415.2 J/(mol K)
Rotational constants (GHz): 1.495, 0.655, 0.495

28
C9H16N2S
H 0.0964 2.3304 0.6546
C 1.7061 0.4750 -0.0626
S 0.4190 -1.9665 -0.5953
C 1.3163 0.8626 1.3333
C 2.7833 1.2715 1.5814
H 3.1629 -0.8222 0.9837
H -2.2305 1.6647 0.2330
H -1.8191 -2.3996 0.1963
C 3.1133 0.1594 0.5163
H 3.9733 0.3146 -0.1282
C -1.3715 -2.2552 -0.7877
H -3.1880 -0.4907 0.1745
H -0.9493 -0.3360 1.0770
H -3.0350 -1.7094 -1.9822
H 1.1643 -0.0568 1.9077
H -3.5192 0.4408 -1.2878
H 3.1870 1.1651 2.5843
N -1.7591 0.9912 -0.3601
H 1.8349 1.4114 -0.6152
C -2.7268 -0.0469 -0.7207
C -0.6415 0.4574 0.3821
H -1.5938 -0.8132 -2.4054
H -1.4287 -3.2083 -1.3111
H 0.2188 0.1759 -1.6124
C -2.1672 -1.1970 -1.5610
C 0.4362 -0.1710 -0.6051
N 0.0005 1.4951 1.2288
H 3.0173 2.2574 1.1815

C1CN[C@@H]2N[C@@H]3CCO[C@H]3[C@@H]2C1, C9H16N2O:

Vibrational wavenumbers, cm⁻¹: 84, 129, 146, 170, 237, 327, 345, 381, 398, 466, 488, 531, 587, 620, 640, 699, 766, 798, 832, 867, 888, 896, 931, 937, 950, 979, 990, 1018, 1052, 1081, 1091, 1104, 1130, 1154, 1164, 1177, 1192, 1200, 1215, 1230, 1252, 1262, 1285, 1287, 1303, 1337, 1342, 1362, 1373, 1382, 1389, 1399, 1407, 1425, 1447, 1454, 1479, 1488, 1495, 1506, 1510, 1529, 2923, 2951, 2971, 3004, 3020, 3041, 3044, 3049, 3071, 3076, 3089, 3095, 3101, 3129, 3546, 3566
Zero-point energy: 666 kJ/mol
Entropy at 298.15 K (vibrations below 60 cm^-1 counted as 60): 402.6 J/(mol K)
Rotational constants (GHz): 1.833, 0.740, 0.610

28
C9H16N2O
H -2.3862 -0.0910 1.1994
H -2.7256 2.3255 0.8544
H 2.2602 -0.5667 -0.8256
H -1.2264 2.6745 1.7247
H 1.5226 0.0080 1.2494
O 0.6362 -2.2787 -0.0783
C -1.8348 0.6117 1.8257
C 1.0328 -1.4301 -2.3291
H -0.7334 -0.8226 -0.5870
H -2.3882 0.7335 2.7579
C 0.2888 -0.9175 -0.2004
H 0.0122 -3.3048 -1.7783
C 0.8599 -2.7042 -1.4466
H 0.9300 2.2036 0.4593
C -1.7359 1.9343 1.0856
C 0.4874 0.0927 0.9064
H 0.1207 -1.2021 -2.8786
H 0.0133 0.7237 2.8886
H -1.1097 2.4701 -0.8067
H -0.4733 -0.9221 2.5371
H 1.8552 -1.5385 -3.0333
C -0.4349 0.0859 2.1211
N -1.0342 1.6925 -0.1659
H 1.7516 -3.3280 -1.4448
C 1.2548 -0.4039 -1.2358
H 1.7531 1.5714 -1.5042
N 0.9328 1.0168 -1.3117
C 0.3712 1.3661 0.0169